**Conformers, computed (gas phase, atoms numbered as in the SMILES, hydrogens last, ±0.004 eV)**

CS(=O)(=O)[C@@]1(C(=O)[C@@H]2C[C@H]2/C=N\c2cncnn2)CCNC1

conformer: shape | relative energy (eV)
1: C1-S2-C5-C6 55°; S2-C5-C6-O7 -104°; C5-C6-C8-C9 -170°; C9-C10-C11-N12 -168°; C11-N12-C13-C14 134° | 0.000
2: C1-S2-C5-C6 57°; S2-C5-C6-O7 -102°; C5-C6-C8-C9 -169°; C9-C10-C11-N12 -169°; C11-N12-C13-C14 132° | 0.001
3: C1-S2-C5-C6 -55°; S2-C5-C6-O7 124°; C5-C6-C8-C9 -149°; C9-C10-C11-N12 -158°; C11-N12-C13-C14 134° | 0.021
4: C1-S2-C5-C6 56°; S2-C5-C6-O7 4°; C5-C6-C8-C9 -160°; C9-C10-C11-N12 -172°; C11-N12-C13-C14 134° | 0.091
5: C1-S2-C5-C6 -64°; S2-C5-C6-O7 103°; C5-C6-C8-C9 -153°; C9-C10-C11-N12 59°; C11-N12-C13-C14 113° | 0.131

CS(=O)(=O)[C@@]1(C(=O)[C@H]2C[C@@H]2/C=N\c2cncnn2)CCNC1

1: C1-S2-C5-C6 52°; S2-C5-C6-O7 -114°; C5-C6-C8-C9 146°; C9-C10-C11-N12 158°; C11-N12-C13-C14 -133° | 0.000
2: C1-S2-C5-C6 64°; S2-C5-C6-O7 -102°; C5-C6-C8-C9 164°; C9-C10-C11-N12 175°; C11-N12-C13-C14 124° | 0.092
3: C1-S2-C5-C6 -58°; S2-C5-C6-O7 0°; C5-C6-C8-C9 157°; C9-C10-C11-N12 174°; C11-N12-C13-C14 -134° | 0.111
4: C1-S2-C5-C6 55°; S2-C5-C6-O7 -107°; C5-C6-C8-C9 159°; C9-C10-C11-N12 56°; C11-N12-C13-C14 -135° | 0.248
5: C1-S2-C5-C6 -53°; S2-C5-C6-O7 109°; C5-C6-C8-C9 156°; C9-C10-C11-N12 52°; C11-N12-C13-C14 -134° | 0.346

CC(=O)Oc1cccc(/C=C/c2ccccc2)c1

1: C1-C2-O4-C5 179°; C2-O4-C5-C6 -131°; C8-C9-C10-C11 159°; C10-C11-C12-C13 -19° | 0.000
2: C1-C2-O4-C5 179°; C2-O4-C5-C6 127°; C8-C9-C10-C11 -170°; C10-C11-C12-C13 174° | 0.003
3: C1-C2-O4-C5 179°; C2-O4-C5-C6 -65°; C8-C9-C10-C11 -179°; C10-C11-C12-C13 -179° | 0.004
4: C1-C2-O4-C5 -179°; C2-O4-C5-C6 125°; C8-C9-C10-C11 15°; C10-C11-C12-C13 14° | 0.008

C=C(C)C[C@@H](C=O)c1ccncc1

1: C1-C2-C4-C5 111°; C2-C4-C5-C6 176°; C4-C5-C6-O7 1°; C4-C5-C8-C9 110° | 0.000
2: C1-C2-C4-C5 124°; C2-C4-C5-C6 -176°; C4-C5-C6-O7 -107°; C4-C5-C8-C9 -46° | 0.031
3: C1-C2-C4-C5 4°; C2-C4-C5-C6 71°; C4-C5-C6-O7 23°; C4-C5-C8-C9 -67° | 0.036
4: C1-C2-C4-C5 1°; C2-C4-C5-C6 70°; C4-C5-C6-O7 -134°; C4-C5-C8-C9 -27° | 0.047
5: C1-C2-C4-C5 113°; C2-C4-C5-C6 172°; C4-C5-C6-O7 117°; C4-C5-C8-C9 114° | 0.052